Tautomeric equilibria, calculated (gas phase, 298.15 K, ±0.02 eV):

tautomer A: tautomer B | ΔH (A to B) (eV) | ΔG (A to B) (eV)
- N#CCC(=CO)CB(O)O: N#CCC(C=O)CB(O)O | -0.158 | -0.190
- CS(=O)(=O)c1cc(-c2ccccc2)cc(=S)[nH]1: CS(=O)(=O)c1cc(-c2ccccc2)cc(S)n1 | -0.157 | -0.171
- COC(=O)C=CNCC(N)=O: COC(=O)CC=NCC(N)=O | 0.222 | 0.191
- COC(=O)CC=NC=C(N)O: COC(=O)CC=NCC(N)=O | -0.669 | -0.700
- COC(=O)C=CNC=C(N)O: COC(=O)CC=NCC(N)=O | -0.916 | -0.931
- COC(O)=CC=NC=C(N)O: COC(=O)CC=NCC(N)=O | -1.256 | -1.314